**Enthalpies of isomers (computed, isolated molecules, 298.15 K)**

C8H10BrN3O2 (±1 kJ/mol)

isomer	ΔH relative to the lowest isomer listed (kJ/mol)
CO[C@@H]1C[C@H](C(=O)c2nnc(Br)[nH]2)C1	0.0
CO[C@@H]1C[C@@H](C(=O)c2nnc(Br)[nH]2)C1	1.9

C7H10O3S (±0.9 kJ/mol)

isomer	ΔH relative to the lowest isomer listed (kJ/mol)
C=C[C@H](OC/C=C\S)C(=O)O	0.0
C=C[C@H](OC/C=C/S)C(=O)O	0.2

C5H8OS2 (±0.8 kJ/mol)

isomer	ΔH relative to the lowest isomer listed (kJ/mol)
O=C(/C=C/CS)CS	0.0
O=C(/C=C\CS)CS	3.8

C10H20N2O2 (±3 kJ/mol)

isomer	ΔH relative to the lowest isomer listed (kJ/mol)
COC(=O)[C@H]1NCCCN1C(C)(C)C	0.0
CN(C)C(C)(C)NC(=O)[C@H]1CCOC1	1.6
CN[C@H]1CN[C@H]2[C@H](CCO[C@H]2OC)C1	56.5
CCC[N@]1[C@@H](N(C)C)[C@]1(C)C(=O)OC	93.9
NN[C@H]1CC[C@@H](CO[C@@H]2CCCO2)C1	110.1
C[C@](O)(CC1(O)CC1)[C@@H]1CCN1CN	137.1
CC[C@H]1N[C@](C)(/C=N/O)CC[C@H]1OC	149.2
OCCN1CC[C@H](NC[C@H]2CCO2)C1	154.3